## Electron affinities of radicals, computed (isolated molecules, 298.15 K, machine-learned potential, ±1.9 kJ/mol)

radical: anion, electron affinity (kJ/mol)
- CC[CH]C(=O)OC(C)C: CC[CH-]C(=O)OC(C)C, 153
- CCCO[CH]C=O: CCCO[CH-]C=O, 145
- COc1ccc([NH])[nH]1: COc1ccc([NH-])[nH]1, 69
- COC1=CC=C(N)[N]1: COc1ccc(N)[n-]1, 117